Relaxed molecules, calculated positions (Å). Atoms in the order of the SMILES, hydrogens last

O=C(O)CF

atom,x (Å),y (Å),z (Å)
O1,0.246,1.660,0.337
C2,0.090,0.476,0.363
O3,0.068,-0.266,1.488
C4,-0.114,-0.423,-0.833
F5,-0.083,0.306,-1.985
H6,0.195,0.344,2.225
H7,-1.077,-0.924,-0.742
H8,0.675,-1.174,-0.854

Double bond: O1=C2

Angles: O1–C2–O3 124°, O1–C2–C4 126°, O3–C2–C4 109°, C2–C4–F5 110°

CC(=O)ONC(=O)NCN

atom,x (Å),y (Å),z (Å)
C1,2.599,-0.198,-1.962
C2,2.145,0.485,-0.711
O3,2.739,0.548,0.329
O4,0.918,1.053,-0.897
N5,0.415,1.691,0.275
C6,-0.646,0.974,0.876
O7,-0.934,1.210,2.033
N8,-1.316,0.116,0.082
C9,-2.486,-0.583,0.610
N10,-2.218,-1.591,1.602
H11,3.684,-0.215,-1.978
H12,2.233,-1.223,-1.946
H13,2.207,0.300,-2.843
H14,1.185,1.767,0.935
H15,-1.022,-0.004,-0.869
H16,-3.149,0.155,1.052
H17,-2.986,-1.038,-0.242
H18,-1.786,-1.160,2.408
H19,-1.583,-2.291,1.246

Double bonds: C2=O3, C6=O7

Angles: C1–C2–O3 127°, C1–C2–O4 110°, O3–C2–O4 123°, C2–O4–N5 113°, O4–N5–C6 113°, N5–C6–O7 119°, N5–C6–N8 116°, O7–C6–N8 125°, C6–N8–C9 119°, N8–C9–N10 116°

C=C(C)[C@H]1COC(=O)[C@@H]1F

atom,x (Å),y (Å),z (Å)
C1,-1.255,-0.205,1.801
C2,-0.496,0.490,0.952
C3,-0.553,1.988,0.883
C4,0.492,-0.163,0.029
C5,0.492,-1.688,-0.011
O6,1.133,-2.045,-1.250
C7,1.060,-1.014,-2.122
O8,1.524,-1.040,-3.218
C9,0.314,0.136,-1.451
F10,0.833,1.340,-1.842
H11,-1.215,-1.282,1.873
H12,-1.942,0.303,2.463
H13,0.434,2.421,1.052
H14,-1.241,2.383,1.626
H15,-0.874,2.324,-0.104
H16,1.501,0.179,0.285
H17,-0.521,-2.088,-0.020
H18,1.055,-2.144,0.797
H19,-0.740,0.103,-1.743

Double bonds: C1=C2, C7=O8

Angles: C1–C2–C3 122°, C1–C2–C4 123°, C3–C2–C4 116°, C2–C4–C5 117°, C2–C4–C9 116°, C5–C4–C9 100°, C4–C5–O6 106°, C5–O6–C7 110°, O6–C7–O8 124°, O6–C7–C9 109°, O8–C7–C9 128°, C4–C9–C7 103°, C4–C9–F10 114°, C7–C9–F10 111°

F[C@H](Cl)Oc1ccccc1

atom,x (Å),y (Å),z (Å)
F1,0.986,0.763,2.891
C2,-0.310,0.745,2.479
Cl3,-1.341,0.674,3.901
O4,-0.560,-0.361,1.720
C5,-0.198,-0.294,0.384
C6,-0.843,-1.199,-0.450
C7,-0.535,-1.214,-1.802
C8,0.405,-0.325,-2.320
C9,1.042,0.568,-1.473
C10,0.755,0.588,-0.110
H11,-0.508,1.673,1.947
H12,-1.572,-1.873,-0.026
H13,-1.032,-1.918,-2.453
H14,0.640,-0.338,-3.374
H15,1.782,1.252,-1.862
H16,1.290,1.257,0.546

Aromatic bonds: C5:C6, C5:C10, C6:C7, C7:C8, C8:C9, C9:C10

Angles: F1–C2–Cl3 108°, F1–C2–O4 111°, Cl3–C2–O4 108°, C2–O4–C5 117°, O4–C5–C6 115°, O4–C5–C10 124°, C6–C5–C10 121°, C5–C6–C7 119°, C6–C7–C8 120°, C7–C8–C9 120°, C8–C9–C10 121°, C5–C10–C9 119°

C2 [C@H]: H11, Cl3, O4 anticlockwise seen from F1

C=C[C@H](S/C=C\[N+](=O)[O-])C(C)(C)C

atom,x (Å),y (Å),z (Å)
C1,-1.507,1.808,-1.481
C2,-1.323,0.664,-0.821
C3,-0.157,0.408,0.075
S4,0.848,-0.976,-0.610
C5,1.333,-0.232,-2.081
C6,2.142,-0.723,-3.031
N7,2.745,-2.018,-2.930
O8,2.477,-2.701,-1.942
O9,3.492,-2.361,-3.838
C10,-0.531,0.080,1.542
C11,0.742,-0.042,2.380
C12,-1.340,-1.212,1.651
C13,-1.362,1.242,2.086
H14,-0.815,2.634,-1.373
H15,-2.355,1.952,-2.134
H16,-2.026,-0.151,-0.948
H17,0.487,1.291,0.089
H18,0.919,0.752,-2.266
H19,2.404,-0.198,-3.933
H20,1.343,0.866,2.306
H21,0.479,-0.188,3.428
H22,1.359,-0.882,2.067
H23,-1.596,-1.390,2.696
H24,-0.780,-2.075,1.293
H25,-2.272,-1.153,1.088
H26,-1.586,1.072,3.139
H27,-2.303,1.348,1.548
H28,-0.817,2.185,2.003

Double bonds: C1=C2, C5=C6, N7=O8

Angles: C1–C2–C3 124°, C2–C3–S4 109°, C2–C3–C10 115°, S4–C3–C10 109°, C3–S4–C5 98°, S4–C5–C6 128°, C5–C6–N7 122°, C6–N7–O8 118°, C6–N7–O9 117°, O8–N7–O9 125°, C3–C10–C11 110°, C3–C10–C12 112°, C3–C10–C13 108°, C11–C10–C12 110°, C11–C10–C13 109°, C12–C10–C13 109°

C3 [C@H]: H17, S4, C10 anticlockwise seen from C2
C5=C6 Z: S4 and N7 on the same side

OCCc1cc(CCO)[nH]n1

atom,x (Å),y (Å),z (Å)
O1,0.122,-0.392,-3.813
C2,0.259,0.944,-3.377
C3,1.260,1.086,-2.237
C4,0.789,0.429,-0.977
C5,0.843,0.913,0.346
C6,0.261,-0.070,1.120
C7,0.031,-0.165,2.592
C8,-1.357,-0.651,2.958
O9,-1.471,-2.002,2.513
N10,-0.096,-1.050,0.264
N11,0.210,-0.771,-1.016
H12,-0.054,-0.919,-3.022
H13,0.599,1.516,-4.239
H14,-0.708,1.353,-3.062
H15,2.210,0.650,-2.554
H16,1.436,2.144,-2.036
H17,1.248,1.849,0.688
H18,0.187,0.822,3.027
H19,0.759,-0.839,3.046
H20,-2.115,-0.026,2.478
H21,-1.491,-0.598,4.040
H22,-2.339,-2.332,2.749
H23,-0.585,-1.893,0.509

Aromatic bonds: C4:C5, C4:N11, C5:C6, C6:N10, N10:N11

Angles: O1–C2–C3 113°, C2–C3–C4 112°, C3–C4–C5 129°, C3–C4–N11 120°, C5–C4–N11 111°, C4–C5–C6 105°, C5–C6–C7 132°, C5–C6–N10 106°, C7–C6–N10 123°, C6–C7–C8 114°, C7–C8–O9 108°, C6–N10–N11 113°, C4–N11–N10 105°

N#C/C=N/C(=O)Cc1ccccc1

atom,x (Å),y (Å),z (Å)
N1,3.024,-3.266,1.021
C2,2.126,-2.560,1.207
C3,0.972,-1.711,1.389
N4,1.048,-0.699,2.150
C5,-0.108,0.107,2.295
O6,-0.999,-0.192,3.046
C7,-0.075,1.355,1.443
C8,-0.305,0.963,0.003
C9,0.749,0.924,-0.908
C10,0.536,0.501,-2.216
C11,-0.733,0.107,-2.622
C12,-1.790,0.140,-1.717
C13,-1.576,0.564,-0.412
H14,0.075,-1.997,0.843
H15,0.893,1.843,1.554
H16,-0.860,2.015,1.804
H17,1.739,1.226,-0.592
H18,1.361,0.478,-2.914
H19,-0.900,-0.222,-3.638
H20,-2.780,-0.161,-2.029
H21,-2.396,0.585,0.295

Double bonds: C3=N4, C5=O6
Triple bond: N1#C2
Aromatic bonds: C8:C9, C8:C13, C9:C10, C10:C11, C11:C12, C12:C13

Angles: N1–C2–C3 177°, C2–C3–N4 120°, C3–N4–C5 118°, N4–C5–O6 122°, N4–C5–C7 113°, O6–C5–C7 125°, C5–C7–C8 109°, C7–C8–C9 121°, C7–C8–C13 120°, C9–C8–C13 119°, C8–C9–C10 120°, C9–C10–C11 120°, C10–C11–C12 120°, C11–C12–C13 120°, C8–C13–C12 120°

C3=N4 E: C2 and C5 on opposite sides

CS[C@H]1C(=O)N[C@H]1[C@H]1CO1

atom,x (Å),y (Å),z (Å)
C1,0.245,-1.633,-2.601
S2,0.812,-0.378,-1.436
C3,-0.677,-0.288,-0.437
C4,-0.962,-1.505,0.465
O5,-1.176,-2.673,0.285
N6,-0.881,-0.728,1.586
C7,-0.557,0.518,0.891
C8,0.781,1.093,1.234
C9,1.052,2.508,1.008
O10,0.770,2.022,2.323
H11,-0.590,-1.259,-3.187
H12,-0.041,-2.536,-2.069
H13,1.082,-1.843,-3.262
H14,-1.533,0.002,-1.045
H15,-0.960,-0.950,2.565
H16,-1.319,1.290,1.006
H17,1.609,0.394,1.249
H18,0.276,3.131,0.578
H19,2.070,2.833,0.847

Double bond: C4=O5

Angles: C1–S2–C3 98°, S2–C3–C4 116°, S2–C3–C7 116°, C4–C3–C7 86°, C3–C4–O5 135°, C3–C4–N6 91°, O5–C4–N6 133°, C4–N6–C7 96°, C3–C7–N6 87°, C3–C7–C8 118°, N6–C7–C8 115°, C7–C8–C9 120°, C7–C8–O10 115°, C9–C8–O10 59°, C8–C9–O10 59°, C8–O10–C9 61°